## Heats of reaction, computed (isolated molecules, 298.15 K, machine-learned potential, ±0.7 kcal/mol)

{"reaction": "CSc1cnnn1C(=O)O + ClCl (chlorine) -> O=C(O)n1nncc1SCCl + Cl (hydrogen chloride)", "type": "chlorination of a saturated carbon", "delta_h_kcal_per_mol": -24.4}
{"reaction": "CSc1cnnn1C(=O)O + OO (hydrogen peroxide) -> CS(=O)c1cnnn1C(=O)O + O (water)", "type": "oxidation of the sulfur atom with hydrogen peroxide", "delta_h_kcal_per_mol": -46.4}
{"reaction": "CSc1cnnn1C(=O)O + O[N+](=O)[O-] (nitric acid) -> CSc1c([N+](=O)[O-])nnn1C(=O)O + O (water)", "type": "nitration of the aromatic ring with nitric acid", "delta_h_kcal_per_mol": -16.9}
{"reaction": "CSc1cnnn1C(=O)O + CO (methanol) -> COC(=O)n1nncc1SC + O (water)", "type": "esterification with methanol", "delta_h_kcal_per_mol": -2.6}